Reaction energies, computed (isolated molecules, 298.15 K, ±2 kJ/mol)

reaction	type	heat of reaction (kJ/mol)	Gibbs energy of reaction (kJ/mol)	log10 K
Fc1cccc(Br)n1 + Cl (hydrogen chloride) = Fc1cccc(Cl)n1 + Br (hydrogen bromide)	exchange of bromine for chlorine	2	2	-0.4
Fc1cccc(Br)n1 + O[N+](=O)[O-] (nitric acid) = O=[N+]([O-])c1ccc(Br)nc1F + O (water)	nitration of the aromatic ring with nitric acid	-87	-82	14.4
Fc1cccc(Br)n1 + ClCl (chlorine) = Fc1nc(Br)ccc1Cl + Cl (hydrogen chloride)	chlorination of the aromatic ring	-106	-104	18.2
Fc1cccc(Br)n1 + ClCl (chlorine) = Fc1ccc(Cl)c(Br)n1 + Cl (hydrogen chloride)	chlorination of the aromatic ring	-107	-105	18.4
CCC=[N+](C)[O-] + C (methane) = C=[N+](C)[O-] + CCC (propane)	exchange of groups with methane	34	28	-4.8
CCC=[N+](C)[O-] + ClCl (chlorine) = CC(Cl)C=[N+](C)[O-] + Cl (hydrogen chloride)	chlorination of a saturated carbon	-124	-122	21.3
CCC=[N+](C)[O-] + ClCl (chlorine) = CCC=[N+]([O-])CCl + Cl (hydrogen chloride)	chlorination of a saturated carbon	-107	-106	18.5
CCC=[N+](C)[O-] + C (methane) = CC (ethane) + CC=[N+](C)[O-]	exchange of groups with methane	9	5	-0.8
CC(=O)C1CCCC1=O + NO (hydroxylamine) = CC(=O)C1CCCC1=NO + O (water)	oxime formation	-42	-36	6.3
CC(=O)C1CCCC1=O + NO (hydroxylamine) = CC(=NO)C1CCCC1=O + O (water)	oxime formation	-39	-34	6.0
CC(=O)C1CCCC1=O + ClCl (chlorine) = CC(=O)C1CCC(Cl)C1=O + Cl (hydrogen chloride)	chlorination of a saturated carbon	-115	-112	19.7
CC(=O)C1CCCC1=O + CO (methanol) = COC1(O)CCCC1C(C)=O	addition of methanol to the carbonyl group	-36	17	-3.0
CO[SiH2]C + ClCl (chlorine) = CO[SiH2]CCl + Cl (hydrogen chloride)	chlorination of a saturated carbon	-100	-97	17.0
CO[SiH2]C + ClCl (chlorine) = C[SiH2]OCCl + Cl (hydrogen chloride)	chlorination of a saturated carbon	-132	-128	22.5
CC#CCC(F)C#N + C (methane) = C#N (hydrogen cyanide) + CC#CCC(C)F	exchange of groups with methane	1	0	-0.0
CC#CCC(F)C#N + ClCl (chlorine) = CC#CCC(F)(Cl)C#N + Cl (hydrogen chloride)	chlorination of a saturated carbon	-108	-105	18.3
CC#CCC(F)C#N + O (water) = CC#CCC(F)C(N)=O	addition of water to the C≡N bond	-99	-51	9.0
CC#CCC(F)C#N + [H][H] (hydrogen) = CC=CCC(F)C#N	hydrogenation of the C#C bond to C=C	-166	-126	22.1
CSCN(C)C=O + ClCl (chlorine) = CSC(Cl)N(C)C=O + Cl (hydrogen chloride)	chlorination of a saturated carbon	-115	-113	19.9
CSCN(C)C=O + O (water) = CNCSC + O=CO (formic acid)	hydrolysis of the C(=O)-N bond	38	32	-5.6
CSCN(C)C=O + OO (hydrogen peroxide) = CSCN(C)C(=O)O + O (water)	oxidation of the C(=O)-H group with hydrogen peroxide	-341	-337	59.0
CSCN(C)C=O + ClCl (chlorine) = CN(C=O)CSCCl + Cl (hydrogen chloride)	chlorination of a saturated carbon	-115	-110	19.2
CC(N)CCC(N)=O + ClCl (chlorine) = CC(N)CC(Cl)C(N)=O + Cl (hydrogen chloride)	chlorination of a saturated carbon	-124	-123	21.5
CC(N)CCC(N)=O + C (methane) = CC(C)N + CCC(N)=O	exchange of groups with methane	16	2	-0.3
CC(N)CCC(N)=O + O (water) = CC(N)CCC(=O)O + N (ammonia)	hydrolysis of the C(=O)-N bond	6	9	-1.6
CC(N)CCC(N)=O + ClCl (chlorine) = NC(=O)CCC(N)CCl + Cl (hydrogen chloride)	chlorination of a saturated carbon	-116	-113	19.8
CCC(N)C(=O)NC + ClCl (chlorine) = CCC(N)C(=O)NCCl + Cl (hydrogen chloride)	chlorination of a saturated carbon	-126	-121	21.2
CCC(N)C(=O)NC + O (water) = CCC(N)C(=O)O + CN (methylamine)	hydrolysis of the C(=O)-N bond	35	30	-5.3
CCC(N)C(=O)NC + ClCl (chlorine) = CCC(N)(Cl)C(=O)NC + Cl (hydrogen chloride)	chlorination of a saturated carbon	-134	-130	22.8
CCC(N)C(=O)NC + C (methane) = CC (ethane) + CNC(=O)C(C)N	exchange of groups with methane	10	6	-1.1